Calculated bond lengths and angles (isolated molecules, atoms numbered as in the SMILES, hydrogens last)

O=C1C[C@@H](O)CN1[N+](=O)[O-]:

bond,length (Å)
O1=C2,1.195
C2-C3,1.516
C3-C4,1.518
C4-O5,1.415
C4-C6,1.531
C6-N7,1.454
N7-N8,1.390
N8=O9,1.207
N8-O10,1.222
N7-C2,1.414

angle,value (degrees)
O1-C2-C3,128.0
O1-C2-N7,127.3
C3-C2-N7,104.7
C2-C3-C4,105.5
C3-C4-O5,106.3
C3-C4-C6,103.8
O5-C4-C6,111.6
C4-C6-N7,101.7
C6-N7-N8,118.9
C6-N7-C2,114.0
N8-N7-C2,124.5
N7-N8-O9,117.8
N7-N8-O10,114.7
O9-N8-O10,127.5

CC(=O)N[C@@H]1CO[C@@](F)([Si](C)(C)CC(=O)Nc2cn[nH]n2)C1:

bond,length (Å)
C1-C2,1.508
C2=O3,1.220
C2-N4,1.360
N4-C5,1.448
C5-C6,1.533
C6-O7,1.452
O7-C8,1.382
C8-F9,1.439
C8-Si10,1.911
Si10-C11,1.856
Si10-C12,1.856
Si10-C13,1.891
C13-C14,1.498
C14=O15,1.218
C14-N16,1.373
N16-C17,1.388
C17:C18,1.404
C18:N19,1.335
N19:N20,1.316
N20:N21,1.327
C8-C22,1.517
C22-C5,1.530
N21:C17,1.331

angle,value (degrees)
C1-C2-O3,122.3
C1-C2-N4,115.7
O3-C2-N4,122.1
C2-N4-C5,120.2
N4-C5-C6,113.1
N4-C5-C22,110.8
C6-C5-C22,102.6
C5-C6-O7,106.4
C6-O7-C8,110.0
O7-C8-F9,108.1
O7-C8-Si10,110.6
O7-C8-C22,105.7
F9-C8-Si10,105.5
F9-C8-C22,105.4